**Computed heats of reaction (gas phase, 298.15 K, ±0.7 kcal/mol)**

reaction: heat of reaction (kcal/mol); Gibbs energy of reaction (kcal/mol); log10 K
- C=CCNC(=O)C(N)SC + [H][H] → CCCNC(=O)C(N)SC: -30.7; -22.3; 16.3
- C=CCNC(=O)C(N)SC + Br → CSC(N)C(=O)NCC(C)Br: -19.1; -8.3; 6.1
- COC(=O)CC(=O)c1cccc(OC)c1 + ClCl → COC(=O)C(Cl)C(=O)c1cccc(OC)c1 + Cl: -23.4; -22.6; 16.6
- COC(=O)CC(=O)c1cccc(OC)c1 + ClCl → COC(=O)CC(=O)c1cccc(OC)c1Cl + Cl: -22.9; -22.1; 16.2
- CC(=O)CC(=O)CC(C)(C)C + CN → CN=C(C)CC(=O)CC(C)(C)C + O: -0.8; 0.3; -0.3
- CC(=O)CC(=O)CC(C)(C)C + ClCl → CC(C)(C)CC(=O)CC(=O)CCl + Cl: -25.4; -24.5; 17.9
- O=C(O)c1ccnnc1 + CN → CNC(=O)c1ccnnc1 + O: -7.1; -6.5; 4.8
- O=C(O)c1ccnnc1 + O[N+](=O)[O-] → O=C(O)c1cnnc([N+](=O)[O-])c1 + O: -24.0; -22.6; 16.6
- CC(=O)Nc1ccc(C)cc1 + O[N+](=O)[O-] → CC(=O)Nc1ccc(C)cc1[N+](=O)[O-] + O: -31.1; -29.3; 21.5
- CC(=O)Nc1ccc(C)cc1 + ClCl → CC(=O)Nc1ccc(C)cc1Cl + Cl: -30.6; -30.0; 22.0
- [N-]=[N+]=CC(=O)Cc1ccncc1 + ClCl → [N-]=[N+]=CC(=O)Cc1ccncc1Cl + Cl: -28.3; -27.7; 20.3
- [N-]=[N+]=CC(=O)Cc1ccncc1 + ClCl → [N-]=[N+]=CC(=O)C(Cl)c1ccncc1 + Cl: -24.3; -23.6; 17.3
- C#CC1CC(O)C(=O)O1 → C#CC1CC(=O)C(=O)O1 + [H][H]: 24.0; 15.0; -11.0
- C#CC1CC(O)C(=O)O1 + ClCl → C#CC1(Cl)CC(O)C(=O)O1 + Cl: -27.8; -27.2; 19.9